Bond strengths of CCc1ccc2cc(C(C)(C)C)oc2c1, calculated (isolated molecules, 298.15 K, ±3 kJ/mol):

bond: radicals formed, bond dissociation enthalpy (kJ/mol)
C-C: [CH3] + [CH2]c1ccc2cc(C(C)(C)C)oc2c1, 320
C-C: [CH2]C + CC(C)(C)c1cc2cc[c]cc2o1, 428
C-C: CCc1ccc2c[c]oc2c1 + C[C](C)C, 461
C-C: CCc1ccc2cc([C](C)C)oc2c1 + [CH3], 304
C-H: [CH2]Cc1ccc2cc(C(C)(C)C)oc2c1 + [H], 425
C-H: C[CH]c1ccc2cc(C(C)(C)C)oc2c1 + [H], 361
C-H: CCc1[c]cc2cc(C(C)(C)C)oc2c1 + [H], 473
C-H: CCc1c[c]c2cc(C(C)(C)C)oc2c1 + [H], 473
C-H: CCc1ccc2[c]c(C(C)(C)C)oc2c1 + [H], 501
C-H: [CH2]C(C)(C)c1cc2ccc(CC)cc2o1 + [H], 430
C-H: CCc1[c]c2oc(C(C)(C)C)cc2cc1 + [H], 480